Electron affinities of radicals (calculated, isolated molecules, 298.15 K, from a machine-learned potential, ±0.4 kcal/mol):

radical	anion	electron affinity (kcal/mol)
CC1CC1B([O])O	CC1CC1B([O-])O	69.5